Calculated heats of reaction (gas phase, 298.15 K, ±2 to 4 kJ/mol)

reaction	reaction enthalpy (kJ/mol)
CC(C)OCC1CCC1 + C (methane) = CC (ethane) + CCOCC1CCC1	23
CC(C)OCC1CCC1 + [H][H] (hydrogen) = CCC(C)COC(C)C	-148
CC(C)OCC1CCC1 + [H][H] (hydrogen) = CCCCCOC(C)C	-142
CC(C)OCC1CCC1 + ClCl (chlorine) = CC(C)OC(Cl)C1CCC1 + Cl (hydrogen chloride)	-151
CC(C)OCC1CCC1 + ClCl (chlorine) = CC(CCl)OCC1CCC1 + Cl (hydrogen chloride)	-117
O=C(CC1CC1)OP(=O)(O)O + O (water) = O=C(O)CC1CC1 (carboxymethylcyclopropane) + O=P(O)(O)O (phosphoric acid)	-14
O=C(CC1CC1)OP(=O)(O)O + [H][H] (hydrogen) = CCCCC(=O)OP(=O)(O)O	-153
O=C(CC1CC1)OP(=O)(O)O + ClCl (chlorine) = O=C(CC1(Cl)CC1)OP(=O)(O)O + Cl (hydrogen chloride)	-119
O=C(CC1CC1)OP(=O)(O)O + C (methane) = CC(=O)OP(=O)(O)O (acetyl phosphate) + CC1CC1 (methylcyclopropane)	11
O=C(CC1CC1)OP(=O)(O)O + [H][H] (hydrogen) = CC(C)CC(=O)OP(=O)(O)O	-161
O=C(CC1CC1)OP(=O)(O)O + ClCl (chlorine) = O=C(OP(=O)(O)O)C(Cl)C1CC1 + Cl (hydrogen chloride)	-106
O=C(CC1CC1)OP(=O)(O)O + C (methane) = CCC1CC1 (ethylcyclopropane) + O=COP(=O)(O)O	47
CC(CC(=O)O)CC(C)(C)C = CC(C)CC(C)(C)C + O=C=O (carbon dioxide)	-26
CC(CC(=O)O)CC(C)(C)C + C (methane) = CC (ethane) + CC(C)CC(C)CC(=O)O	13
CC(CC(=O)O)CC(C)(C)C + ClCl (chlorine) = CC(CC(=O)O)CC(C)(C)CCl + Cl (hydrogen chloride)	-119
CC(CC(=O)O)CC(C)(C)C + CN (methylamine) = CNC(=O)CC(C)CC(C)(C)C + O (water)	-26
CC(CC(=O)O)CC(C)(C)C + ClCl (chlorine) = CC(C)(C)CC(CCl)CC(=O)O + Cl (hydrogen chloride)	-124
CC(CC(=O)O)CC(C)(C)C + C (methane) = CCC(C)CC(C)(C)C + O=CO (formic acid)	44
CC(CC(=O)O)CC(C)(C)C + CO (methanol) = COC(=O)CC(C)CC(C)(C)C + O (water)	-21
COP(=O)(OC)C(C)CCN(C)C + O (water) = CO (methanol) + COP(=O)(O)C(C)CCN(C)C	-4
COP(=O)(OC)C(C)CCN(C)C + C (methane) = CCN(C)C + COP(=O)(OC)C(C)C	17
COP(=O)(OC)C(C)CCN(C)C + ClCl (chlorine) = COP(=O)(OC)C(C)(Cl)CCN(C)C + Cl (hydrogen chloride)	-113
COP(=O)(OC)C(C)CCN(C)C + C (methane) = CCC(C)P(=O)(OC)OC + CN(C)C (trimethylamine)	23
COP(=O)(OC)C(C)CCN(C)C + ClCl (chlorine) = COP(=O)(OC)C(C)CC(Cl)N(C)C + Cl (hydrogen chloride)	-150
COc1ccc(-c2ccnc(CCO)n2)cc1 + ClCl (chlorine) = COc1ccc(-c2ccnc(CC(O)Cl)n2)cc1 + Cl (hydrogen chloride)	-147
COc1ccc(-c2ccnc(CCO)n2)cc1 + C (methane) = CCO (ethanol) + COc1ccc(-c2ccnc(C)n2)cc1	22
COc1ccc(-c2ccnc(CCO)n2)cc1 + ClCl (chlorine) = COc1ccc(-c2cc(Cl)nc(CCO)n2)cc1 + Cl (hydrogen chloride)	-129
COc1ccc(-c2ccnc(CCO)n2)cc1 = C=Cc1nccc(-c2ccc(OC)cc2)n1 + O (water)	40
COc1ccc(-c2ccnc(CCO)n2)cc1 + ClCl (chlorine) = COc1ccc(-c2ccnc(C(Cl)CO)n2)cc1 + Cl (hydrogen chloride)	-117
COc1ccc(-c2ccnc(CCO)n2)cc1 + ClCl (chlorine) = COc1ccc(-c2nc(CCO)ncc2Cl)cc1 + Cl (hydrogen chloride)	-106
COc1ccc(-c2ccnc(CCO)n2)cc1 + O[N+](=O)[O-] (nitric acid) = COc1ccc(-c2cc([N+](=O)[O-])nc(CCO)n2)cc1 + O (water)	-116
COc1ccc(-c2ccnc(CCO)n2)cc1 + O[N+](=O)[O-] (nitric acid) = COc1ccc(-c2ccnc(CCO)n2)cc1[N+](=O)[O-] + O (water)	-101
CC(CNO)C1CCC(P(C)C)O1 + C (methane) = CC (ethane) + CP(C)C1CCC(CCNO)O1	22
CC(CNO)C1CCC(P(C)C)O1 + ClCl (chlorine) = CP(C)C1CCC(C(CCl)CNO)O1 + Cl (hydrogen chloride)	-106
CC(CNO)C1CCC(P(C)C)O1 + ClCl (chlorine) = CC(CNO)C1CC(Cl)C(P(C)C)O1 + Cl (hydrogen chloride)	-117
FC(F)(F)C1CO1 (trifluoromethyloxirane) + C (methane) = CC1CO1 (methyloxirane) + FC(F)F (fluoroform)	16
FC(F)(F)C1CO1 (trifluoromethyloxirane) + O (water) = OCC(O)C(F)(F)F	-102
FC(F)(F)C1CO1 (trifluoromethyloxirane) + ClCl (chlorine) = FC(F)(F)C1OC1Cl + Cl (hydrogen chloride)	-120
FC(F)(F)C1CO1 (trifluoromethyloxirane) + ClCl (chlorine) = FC(F)(F)C1(Cl)CO1 + Cl (hydrogen chloride)	-113
Cc1ccc2cc(C3CC3)oc2c1 + ClCl (chlorine) = Cc1ccc2cc(C3(Cl)CC3)oc2c1 + Cl (hydrogen chloride)	-115
Cc1ccc2cc(C3CC3)oc2c1 + ClCl (chlorine) = Cc1ccc2cc(C3CC3)oc2c1Cl + Cl (hydrogen chloride)	-124
Cc1ccc2cc(C3CC3)oc2c1 + O[N+](=O)[O-] (nitric acid) = Cc1cc([N+](=O)[O-])c2cc(C3CC3)oc2c1 + O (water)	-135
Cc1ccc2cc(C3CC3)oc2c1 + ClCl (chlorine) = Cc1cc2oc(C3CC3)cc2cc1Cl + Cl (hydrogen chloride)	-125
Cc1ccc2cc(C3CC3)oc2c1 + O[N+](=O)[O-] (nitric acid) = Cc1ccc2cc(C3CC3)oc2c1[N+](=O)[O-] + O (water)	-105
Cc1ccc2cc(C3CC3)oc2c1 + [H][H] (hydrogen) = CCCc1cc2ccc(C)cc2o1	-153
Cc1ccc2cc(C3CC3)oc2c1 + [H][H] (hydrogen) = Cc1ccc2cc(C(C)C)oc2c1	-157
Cc1ccc2cc(C3CC3)oc2c1 + ClCl (chlorine) = ClCc1ccc2cc(C3CC3)oc2c1 + Cl (hydrogen chloride)	-115
CCc1ccc(N)c2ccccc12 + O[N+](=O)[O-] (nitric acid) = CCc1ccc(N)c2c([N+](=O)[O-])cccc12 + O (water)	-103
CCc1ccc(N)c2ccccc12 + ClCl (chlorine) = CCc1ccc(N)c2cccc(Cl)c12 + Cl (hydrogen chloride)	-95
CCc1ccc(N)c2ccccc12 + ClCl (chlorine) = CC(Cl)c1ccc(N)c2ccccc12 + Cl (hydrogen chloride)	-126
CCc1ccc(N)c2ccccc12 + ClCl (chlorine) = Nc1ccc(CCCl)c2ccccc12 + Cl (hydrogen chloride)	-123
CCc1ccc(N)c2ccccc12 + ClCl (chlorine) = CCc1c(Cl)cc(N)c2ccccc12 + Cl (hydrogen chloride)	-125
CCc1ccc(N)c2ccccc12 + O[N+](=O)[O-] (nitric acid) = CCc1ccc(N)c2cccc([N+](=O)[O-])c12 + O (water)	-91
CCc1ccc(N)c2ccccc12 + C (methane) = CC (ethane) + Cc1ccc(N)c2ccccc12	9
Cc1ccc(C2C=CCCC2)cc1 + ClCl (chlorine) = ClCc1ccc(C2C=CCCC2)cc1 + Cl (hydrogen chloride)	-115
Cc1ccc(C2C=CCCC2)cc1 + ClCl (chlorine) = Cc1ccc(C2C=CCCC2)c(Cl)c1 + Cl (hydrogen chloride)	-126
Cc1ccc(C2C=CCCC2)cc1 + ClCl (chlorine) = Cc1ccc(C2C=CC(Cl)CC2)cc1 + Cl (hydrogen chloride)	-132
Cc1ccc(C2C=CCCC2)cc1 + O[N+](=O)[O-] (nitric acid) = Cc1ccc(C2C=CCCC2)c([N+](=O)[O-])c1 + O (water)	-120
Cc1ccc(C2C=CCCC2)cc1 + Cl (hydrogen chloride) = Cc1ccc(C2CCCC(Cl)C2)cc1	-69
Cc1ccc(C2C=CCCC2)cc1 + Br (hydrogen bromide) = Cc1ccc(C2CCCCC2Br)cc1	-73
Cc1ccc(C2C=CCCC2)cc1 + ClCl (chlorine) = Cc1ccc(C2C=CCCC2)cc1Cl + Cl (hydrogen chloride)	-128
Cc1ccc(C2C=CCCC2)cc1 + O (water) = Cc1ccc(C2CCCCC2O)cc1	-46
O=C(O)c1cc(F)cc(S)c1 + ClCl (chlorine) = O=C(O)c1cc(F)c(Cl)c(S)c1 + Cl (hydrogen chloride)	-111
O=C(O)c1cc(F)cc(S)c1 + CN (methylamine) = CNC(=O)c1cc(F)cc(S)c1 + O (water)	-26
O=C(O)c1cc(F)cc(S)c1 = Fc1cccc(S)c1 + O=C=O (carbon dioxide)	-20
O=C(O)c1cc(F)cc(S)c1 + ClCl (chlorine) = O=C(O)c1cc(S)cc(F)c1Cl + Cl (hydrogen chloride)	-87
O=C(O)c1cc(F)cc(S)c1 + O[N+](=O)[O-] (nitric acid) = O=C(O)c1cc(S)cc(F)c1[N+](=O)[O-] + O (water)	-73
O=C(O)c1cc(F)cc(S)c1 + CO (methanol) = COC(=O)c1cc(F)cc(S)c1 + O (water)	-22
O=C(O)c1cc(F)cc(S)c1 + C (methane) = Cc1cc(F)cc(S)c1 + O=CO (formic acid)	37
O=C(O)c1cc(F)cc(S)c1 + O[N+](=O)[O-] (nitric acid) = O=C(O)c1cc(F)c([N+](=O)[O-])c(S)c1 + O (water)	-86
CC(=O)OC(=O)CC(=O)CO + O (water) = CC(=O)O (acetic acid) + O=C(O)CC(=O)CO	-38
CC(=O)OC(=O)CC(=O)CO = CC(=O)OC(=O)CC(=O)C=O + [H][H] (hydrogen)	102
CC(=O)OC(=O)CC(=O)CO + O (water) = CC(=O)OC(=O)CC(O)(O)CO	-37
CC(=O)OC(=O)CC(=O)CO + C#N (hydrogen cyanide) = CC(=O)OC(=O)CC(O)(C#N)CO	-53
CC(=O)OC(=O)CC(=O)CO + ClCl (chlorine) = O=C(CO)CC(=O)OC(=O)CCl + Cl (hydrogen chloride)	-89
CC(=O)OC(=O)CC(=O)CO + [H][H] (hydrogen) = CC(=O)OC(=O)CC(O)CO	-74
CC(=O)OC(=O)CC(=O)CO + C (methane) = CC(=O)OC=O + CCC(=O)CO	22
CC(=O)OC(=O)CC(=O)CO + NO (hydroxylamine) = CC(=O)OC(=O)CC(CO)=NO + O (water)	-43